Calculated heats of reaction (isolated molecules, 298.15 K, ±0.04 eV):

| reaction | type | ΔH (eV) |
| --- | --- | --- |
| O=C1CCC([N+](=O)[O-])CC1Cc1ccccc1 + CO (methanol) = COC1(O)CCC([N+](=O)[O-])CC1Cc1ccccc1 | addition of methanol to the carbonyl group | -0.525 |
| O=C1CCC([N+](=O)[O-])CC1Cc1ccccc1 + 3 [H][H] (hydrogen) = NC1CCC(=O)C(Cc2ccccc2)C1 + 2 O (water) | reduction of the nitro group with hydrogen | -4.527 |